**Reaction energies, computed (gas phase, 298.15 K, ±0.03 eV)**

reaction: type; ΔH (eV)
CCC1CCN(C#N)C1 + chlorine, ClCl = CCC1CN(C#N)CC1Cl + hydrogen chloride, Cl: chlorination of a saturated carbon; -1.288
CCC1CCN(C#N)C1 + methane, C = ethane, CC + CC1CCN(C#N)C1: exchange of groups with methane; 0.117
CCC1CCN(C(=O)O)C1 + chlorine, ClCl = CCC1CC(Cl)N(C(=O)O)C1 + hydrogen chloride, Cl: chlorination of a saturated carbon; -1.418
CCC1CCN(C(=O)O)C1 + methylamine, CN = CCC1CCN(C(=O)NC)C1 + water, O: condensation of the acid with methylamine; -0.145
CCC1CCN(C(=O)OC)C1 + water, O = CCC1CCN(C(=O)O)C1 + methanol, CO: hydrolysis of the C(=O)-O bond; 0.172
CCC1CCN(C(=O)OC)C1 + chlorine, ClCl = COC(=O)N1CCC(C(C)Cl)C1 + hydrogen chloride, Cl: chlorination of a saturated carbon; -1.372
CCC1CCN(C(C)=O)C1 + methane, C = ethane, CC + CC(=O)N1CCC(C)C1: exchange of groups with methane; 0.115
CCC1CCN(C(C)=O)C1 + chlorine, ClCl = CC(=O)N1CCC(CCCl)C1 + hydrogen chloride, Cl: chlorination of a saturated carbon; -1.243
CCC1CCN(C(F)(F)F)C1 + methane, C = ethane, CC + CC1CCN(C(F)(F)F)C1: exchange of groups with methane; 0.139
CCC1CCN(C(F)(F)F)C1 + chlorine, ClCl = CCC1CCN(C(F)(F)F)C1Cl + hydrogen chloride, Cl: chlorination of a saturated carbon; -1.382
CCC1CCN(C)C1 + methane, C = ethane, CC + CC1CCN(C)C1: exchange of groups with methane; 0.122
CCC1CCN(C)C1 + chlorine, ClCl = CCC1CN(C)CC1Cl + hydrogen chloride, Cl: chlorination of a saturated carbon; -1.334